# Enthalpies of isomers (computed, isolated molecules, 298.15 K)

## C3H9BO3S (±0.4 kcal/mol)

| isomer | relative enthalpy (kcal/mol) |
| --- | --- |
| CSC[C@@H](O)B(O)O | 0.0 |
| OCCSCB(O)O | 1.0 |
| C[S@@](=O)CCB(O)O | 7.6 |
| COCSCB(O)O | 10.1 |
| COBCS(C)(=O)=O | 58.1 |

## C7H5F3 (±0.5 kcal/mol)

| isomer | relative enthalpy (kcal/mol) |
| --- | --- |
| trifluoromethylbenzene (FC(F)(F)c1ccccc1) | 0.0 |
| Fc1cccc(C(F)F)c1 | 12.3 |
| C#C/C=C/C(=C)C(F)(F)F | 64.2 |
| C#CC1=C[C@@H](C(F)(F)F)C1 | 70.1 |

## C11H14ClNO2 (±0.2 kcal/mol)

| isomer | relative enthalpy (kcal/mol) |
| --- | --- |
| CO/C(CCl)=N/Cc1ccc(OC)cc1 | 0.0 |
| CO/C(CCl)=N\Cc1ccc(OC)cc1 | 3.7 |

## C6H12OS (±0.18 kcal/mol)

| isomer | relative enthalpy (kcal/mol) |
| --- | --- |
| CC[C@@H]1C[C@H](S)CO1 | 0.0 |
| CC[C@@H]1C[C@@H](S)CO1 | 0.0 |

## C12H24 (±0.2 kcal/mol)

| isomer | relative enthalpy (kcal/mol) |
| --- | --- |
| CC[C@@H]1CCCC[C@@H]1C(C)(C)C | 0.0 |
| CC[C@@H]1CCCC[C@H]1C(C)(C)C | 1.4 |

## C10H11NO2 (±0.2 kcal/mol)

| isomer | relative enthalpy (kcal/mol) |
| --- | --- |
| O=C1N[C@@H](CO)[C@H]1c1ccccc1 | 0.0 |
| O=C1N[C@@H](CO)[C@@H]1c1ccccc1 | 0.3 |